**Geometry (computed, gas phase, Å, at the energy minimum)**

22
C10H9NOS
H -1.607 -1.088 3.457
C 1.655 0.824 -0.174
H 0.130 0.775 -3.214
C 1.734 1.015 -1.707
C -0.475 0.371 -1.164
C -0.684 -1.634 3.257
H -0.958 -2.587 2.803
C 0.306 0.193 -0.002
C -0.344 -0.498 0.990
H 2.349 1.864 -1.992
C -1.721 -0.193 -1.055
O 1.311 -0.482 2.630
C 0.275 1.149 -2.202
H 2.461 0.218 0.230
H 2.173 0.121 -2.150
H 1.681 1.782 0.351
C 0.192 -0.843 2.323
N -3.588 -0.218 -2.833
H -0.151 -1.807 4.186
S -1.935 -0.945 0.483
C -2.752 -0.209 -2.030
H -0.052 2.191 -2.186

Structure: CC(=O)c1sc(C#N)c2c1CCC2